Bonds broken and formed, calculated (gas phase, 298.15 K, bond dissociation enthalpies in kJ/mol, ±2 kJ/mol)

FN1CCOC(Cl)C1 + bromine (BrBr) -> hydrogen bromide (Br) + FN1CC(Cl)OC(Br)C1: ΔH -42 kJ/mol
  broken: H-C in FN1CCOC(Cl)C1 415, Br-Br in bromine (BrBr) 192
  formed: H-Br in hydrogen bromide (Br) 365, C-Br in FN1CC(Cl)OC(Br)C1 284

NC(=O)C1CCN(Cl)C1 + chloromethane (CCl) -> CC(=O)C1CCN(Cl)C1 + NCl: ΔH 159 kJ/mol
  broken: C-N in NC(=O)C1CCN(Cl)C1 421, C-Cl in chloromethane (CCl) 350
  formed: C-C in CC(=O)C1CCN(Cl)C1 356, N-Cl in NCl 256